# Electron affinities of radicals (computed, gas phase, 298.15 K, ±0.4 kcal/mol)

radical: anion | electron affinity (kcal/mol)
- [NH]C(=N)C[SiH3]: N=C([NH-])C[SiH3] | 51.0
- [NH]C(=N)CC1CO1: N=C([NH-])CC1CO1 | 53.1
- N=C(N)C[O]: N=C(N)C[O-] | 56.9
- [NH]C(=N)CC(F)(F)F: N=C([NH-])CC(F)(F)F | 57.6
- [NH]C(=N)CC=O: N=C([NH-])CC=O | 58.2
- [NH]C(=N)CC(F)F: N=C([NH-])CC(F)F | 58.4
- [NH]C(=N)CO: N=C([NH-])CO | 58.4
- N=C(N)[CH]C=O: N=C(N)[CH-]C=O | 59.8
- [NH]C(=N)C[N+](=O)[O-]: N=C([NH-])C[N+](=O)[O-] | 63.4